Reaction thermochemistry, calculated (isolated molecules, 298.15 K, from a machine-learned potential, ±0.6 kcal/mol):

reaction	type	heat of reaction (kcal/mol)
NC(N)C(=O)OCCl + O → NC(N)C(=O)O + OCCl	hydrolysis of the C(=O)-O bond	-0.8
NC(N)C(=O)OCCl + ClCl → NC(N)C(=O)OC(Cl)Cl + Cl	chlorination of a saturated carbon	-25.3
NC(N)C(=O)OCCl + ClCl → NC(N)(Cl)C(=O)OCCl + Cl	chlorination of a saturated carbon	-33.7
NC(N)C(=O)OCCl + C → CC(N)N + O=COCCl	exchange of groups with methane	9.1